A relaxed molecule, calculated positions (Å). Atoms in the order of the SMILES, hydrogens last

C[Si](C)(C)[C@H]1C=CCC[C@H]1C(F)(F)F:

atom,x (Å),y (Å),z (Å)
C1,1.804,1.220,0.662
Si2,0.082,0.791,1.244
C3,0.139,-0.076,2.897
C4,-0.870,2.384,1.492
C5,-0.915,-0.211,-0.050
C6,-1.362,0.730,-1.135
C7,-0.952,0.674,-2.406
C8,0.017,-0.348,-2.922
C9,0.690,-1.115,-1.791
C10,-0.338,-1.470,-0.717
C11,0.226,-2.478,0.250
F12,-0.611,-2.727,1.267
F13,0.465,-3.651,-0.352
F14,1.391,-2.080,0.790
H15,1.781,1.714,-0.311
H16,2.264,1.911,1.372
H17,2.445,0.342,0.590
H18,-0.858,-0.395,3.205
H19,0.510,0.619,3.652
H20,0.786,-0.951,2.898
H21,-0.434,2.944,2.321
H22,-1.916,2.196,1.737
H23,-0.840,3.021,0.608
H24,-1.809,-0.507,0.511
H25,-2.069,1.500,-0.852
H26,-1.350,1.388,-3.116
H27,0.773,0.136,-3.542
H28,-0.512,-1.042,-3.582
H29,1.159,-2.020,-2.177
H30,1.473,-0.505,-1.344
H31,-1.168,-1.996,-1.202